Computed forces (±0.009 eV/Å), one bond to hydrogen stretched or pressed. Atoms in the order of the SMILES, hydrogens last

molecule,bond,relaxed length (Å),length (Å),"force on H, away from its neighbour (eV/Å)",energy above the relaxed shape (eV)
N#C[C@H](O)C(=O)CC1CC1,C9–H17,1.078,0.992,3.939,0.157
C=CO[C@H](/C=C/P(C)C)Oc1ccccc1,C8–H24,1.090,1.200,-2.600,0.158
COC(O)(COC(C)=O)OC,C1–H12,1.089,1.417,-4.430,0.984
C[C@H](c1ccccc1)c1ccc(C(F)(F)F)cc1,C6–H25,1.080,1.297,-4.195,0.558